## Calculated geometry (gas phase, Å, at the energy minimum)

55
C16H31N6OP
H 4.21 0.03 -2.01
C -0.58 1.46 -0.38
H -2.75 1.53 -3.15
H -1.58 3.30 -1.97
H -0.47 4.45 1.14
C -0.41 3.36 1.13
H 4.47 -0.01 2.02
C -1.35 0.04 -2.43
N 0.18 -2.39 4.24
C -2.74 0.66 -2.49
H 4.48 1.37 -0.86
H -1.02 -5.07 5.50
C 0.46 0.69 0.46
N -0.42 2.91 -0.25
H -2.88 -3.49 1.17
H 0.03 -0.89 -3.85
H -0.88 0.48 -4.49
H 0.64 1.14 1.43
H 1.74 0.73 -2.63
H -2.50 3.35 -0.46
H -1.38 -0.84 -1.78
P 3.06 -0.41 0.09
H -3.11 0.97 -1.51
O -0.03 -3.28 5.32
H 0.06 -0.54 2.69
N -0.59 -2.40 2.02
C -0.30 1.00 -1.84
H 0.51 3.09 1.63
H -1.26 2.97 1.71
H -2.43 -2.06 0.21
C -0.94 -0.39 -3.83
C -1.53 3.59 -0.93
N -1.07 -4.16 3.58
H 2.07 1.75 -0.44
H -0.17 -2.95 0.22
N -0.00 -0.68 0.60
H -1.37 4.66 -0.88
N -0.82 -3.26 0.93
C -0.47 -2.97 3.26
H 2.77 0.16 2.44
C 1.70 0.72 -0.44
H -1.68 -1.08 -4.25
H 1.04 -0.71 -1.89
C -2.18 -3.10 0.43
H -1.59 1.16 -0.04
C 1.11 0.38 -1.81
C -0.76 -4.27 4.83
C 4.40 0.28 -0.96
C -0.15 -1.11 1.78
H 5.35 -0.17 -0.68
H -0.28 1.89 -2.47
H -2.28 -3.69 -0.48
C 3.51 0.39 1.68
H -3.46 -0.06 -2.89
H 3.60 1.48 1.58
SMILES: CNN(/C=N/[C@@H]1[C@@H](N(C)C)[C@H](C(C)C)C[C@@H]1P(C)C)c1ncon1

24
C7H13F3O
F -0.93 1.58 -2.70
H 0.66 0.51 3.57
C 0.35 0.22 1.44
H 1.82 -0.58 2.80
H 0.21 -1.63 -2.67
C -1.33 -0.15 -1.16
H -0.19 -1.75 0.75
H -0.70 0.53 1.51
C -1.63 0.46 -2.50
C 0.46 -0.93 0.44
H 2.23 1.13 0.87
H 0.18 -1.13 3.13
F -2.92 0.77 -2.62
H -1.58 0.61 -0.42
H 0.83 1.89 0.11
C 0.12 -0.60 -1.01
O 0.37 -1.79 -1.74
F -1.34 -0.37 -3.52
H 1.16 2.19 1.80
C 1.18 1.43 1.03
H 0.78 0.20 -1.36
H 1.48 -1.31 0.45
C 0.77 -0.27 2.82
H -1.99 -1.01 -1.02
SMILES: CC(C)C[C@@H](O)CC(F)(F)F

17
C4H8BNO3
N -0.65 0.12 0.42
C 1.92 1.52 -0.06
O 3.24 1.41 0.13
H -0.43 0.98 0.91
H -3.13 -2.12 0.84
B 0.16 -0.28 -0.65
C 1.40 0.59 -1.10
H 3.47 2.04 0.83
O -2.37 0.01 1.88
H -2.46 -1.64 -0.74
C -2.24 -1.79 0.31
H -1.46 -2.54 0.38
H 1.03 1.21 -1.93
H 2.20 -0.02 -1.50
H -0.11 -1.27 -1.26
O 1.24 2.29 0.58
C -1.79 -0.50 0.95
SMILES: CC(=O)NBCC(=O)O

26
C10H11ClN2O2
C -1.26 -3.71 -1.42
H 1.14 3.36 -0.02
O -0.52 1.63 2.01
C -1.79 -3.06 -0.31
C -0.08 -3.22 -1.96
C 1.96 1.57 0.77
Cl 0.60 -4.01 -3.34
H -0.67 4.57 0.59
C 1.70 0.35 -0.11
C -1.16 3.71 1.03
N 0.96 2.61 0.62
C -0.22 2.56 1.28
H -2.71 -3.43 0.13
H 1.99 1.27 1.82
H 0.09 0.05 1.06
C -1.17 -1.96 0.23
H -1.59 -1.45 1.09
H -1.95 3.38 0.36
H 2.93 1.97 0.48
C 0.02 -1.47 -0.33
C 0.58 -2.11 -1.44
H 1.49 -1.75 -1.88
O 2.43 0.07 -1.04
H -1.74 -4.57 -1.86
N 0.59 -0.35 0.28
H -1.62 4.00 1.98
SMILES: CC(=O)NCC(=O)Nc1cccc(Cl)c1

33
C10H18O4S
C 0.97 -1.94 0.26
H -2.79 1.20 -0.17
H -1.50 2.43 -1.97
H 3.33 0.29 1.38
C -1.31 -0.89 0.54
H 2.49 -0.58 -0.46
O 0.72 2.62 1.44
H -2.22 3.50 -0.77
C 1.41 -0.72 -0.55
C 2.93 1.29 1.31
O 0.79 0.36 2.46
H 1.23 -1.81 1.31
H 3.22 1.88 2.18
H -1.01 0.06 -1.35
H -1.67 1.83 1.03
C -1.76 1.53 -0.02
O -2.27 -2.86 -1.29
C -1.47 2.72 -0.91
C 0.65 0.56 -0.19
H 0.93 1.36 -0.89
H -0.50 3.16 -0.69
H -2.42 -3.21 -2.18
H 1.50 -2.82 -0.11
C -0.53 -2.16 0.17
S 1.16 1.25 1.39
H 1.21 -0.91 -1.61
C -0.93 -2.67 -1.19
H -1.15 -0.68 1.60
H -2.37 -1.05 0.39
H 3.24 1.79 0.40
O -0.19 -2.91 -2.11
H -0.83 -2.95 0.87
C -0.87 0.32 -0.29
SMILES: CC[C@@H]1C[C@@H](C(=O)O)CC[C@@H]1S(C)(=O)=O

33
C10H18O4S
H 0.67 0.74 -1.56
C 1.40 -1.71 -0.33
H 2.31 -1.45 0.22
C 2.07 1.15 1.85
H 2.16 0.08 2.03
C 0.51 0.73 -0.47
H -0.47 2.64 -0.49
C -2.24 -0.32 -0.24
H 2.51 -2.61 -1.94
H -2.79 1.76 -0.48
H -3.13 -0.70 -0.75
C -1.05 -1.23 -0.54
H -3.81 0.39 2.45
H -1.87 1.08 -1.81
C 0.28 -0.72 0.01
C -0.67 1.64 -0.13
H -0.77 1.70 0.96
O 1.93 2.89 -0.06
H 0.18 -0.69 1.10
O -2.05 -0.99 2.09
C -2.59 -0.34 1.23
H 2.17 -0.90 -2.18
H -0.99 -1.33 -1.63
C -1.96 1.10 -0.72
H 1.18 1.56 2.32
H 0.89 -2.11 -2.41
O 3.15 0.78 -0.48
H 1.08 -2.69 0.05
H 2.96 1.66 2.21
H -1.23 -2.22 -0.13
O -3.64 0.48 1.51
S 2.04 1.47 0.11
C 1.75 -1.83 -1.80
SMILES: CC[C@@H]1C[C@@H](C(=O)O)CC[C@H]1S(C)(=O)=O